Isomers (computed, gas phase, 298.15 K)

C4H6BBrO4 (±0.5 kcal/mol)

isomer: enthalpy above the lowest of these (kcal/mol)
O=C(Br)/C=C\[C@@H](O)B(O)O: 2.6
O=C(/C=C/Br)OCB(O)O: 0.0

C13H16 (±0.6 kcal/mol)

C(=C\C1CCC1)/Cc1ccccc1: 1.0
C=CC[C@@H]1CC[C@H]1c1ccccc1: 0.0

C10H11BO4 (±0.2 kcal/mol)

O=C(/C=C/B(O)O)OCc1ccccc1: 3.4
O=C(/C=C\B(O)O)OCc1ccccc1: 0.0

C5H6ClNO3 (±0.2 kcal/mol)

NC(=O)[C@@H]1C[C@@H](Cl)C(=O)O1: 0.0
NC(=O)[C@@H]1C[C@H](Cl)C(=O)O1: 0.2

C5H8FN (±0.17 kcal/mol)

C/N=C/C=C\CF: 1.7
C/N=C\C=C/CF: 6.3
C/N=C\C=C\CF: 3.5
C/N=C/C=C/CF: 0.0

C5H10ClP (±0.17 kcal/mol)

CP(C)/C=C\CCl: 0.6
CP(C)/C=C/CCl: 0.0

C11H18O (±0.2 kcal/mol)

C1C[C@@H]2C[C@@H]3CCO[C@@H]3C[C@H]2C1: 0.0
C1C[C@@H]2C[C@@H]3CCO[C@H]3C[C@@H]2C1: 2.5
C1C[C@@H]2C[C@@H]3OCC[C@H]3C[C@@H]2C1: 2.2
C1C[C@@H]2C[C@@H]3CCO[C@H]3C[C@H]2C1: 1.8

C9H11F2NO2S (±0.7 kcal/mol)

O[C@@](c1ccc[nH]1)(C(F)F)[C@@H]1COCS1: 4.2
CS(=O)(=O)c1cccc(C(F)F)c1CN: 0.0